# Conformers, computed (gas phase, atoms numbered as in the SMILES, hydrogens last, ±0.1 kcal/mol)

## C[C@]12CC[C@H](S(C)(=O)=O)[C@@H]1NC[C@@]2(F)S(N)(=O)=O

conformer: shape | energy above the lowest (kcal/mol)
1: C4-C5-S6-C7 163°; C12-C13-S15-N16 -59°; C13-S15-N16-H34 128° | 0.00
2: C4-C5-S6-C7 -176°; C12-C13-S15-N16 -62°; C13-S15-N16-H34 131° | 3.50
3: C4-C5-S6-C7 67°; C12-C13-S15-N16 -60°; C13-S15-N16-H34 130° | 3.67
4: C4-C5-S6-C7 -176°; C12-C13-S15-N16 -174°; C13-S15-N16-H34 103° | 3.82
5: C4-C5-S6-C7 67°; C12-C13-S15-N16 -171°; C13-S15-N16-H34 -67° | 3.85

## C[C@]12CC[C@@H](S(C)(=O)=O)[C@H]1NC[C@]2(F)S(N)(=O)=O

1: C4-C5-S6-C7 171°; C12-C13-S15-N16 66°; C13-S15-N16-H34 100°; hydrogen bond N11-H···O9 2.15 Å | 0.00
2: C4-C5-S6-C7 39°; C12-C13-S15-N16 66°; C13-S15-N16-H34 -131° | 0.84
3: C4-C5-S6-C7 170°; C12-C13-S15-N16 -179°; C13-S15-N16-H34 -106°; hydrogen bond N11-H···O9 2.17 Å | 1.57
4: C4-C5-S6-C7 39°; C12-C13-S15-N16 -179°; C13-S15-N16-H34 126° | 2.27
5: C4-C5-S6-C7 -64°; C12-C13-S15-N16 65°; C13-S15-N16-H34 101°; hydrogen bond N11-H···O8 2.21 Å | 2.62

## C[C@]12CC[C@]1(NN)C[C@H](Oc1nnns1)C2

1: C4-C5-N6-N7 -73°; C5-N6-N7-H25 29°; C8-C9-O10-C11 165°; C9-O10-C11-N12 0° | 0.00
2: C4-C5-N6-N7 -81°; C5-N6-N7-H25 87°; C8-C9-O10-C11 165°; C9-O10-C11-N12 -1° | 1.48
3: C4-C5-N6-N7 -81°; C5-N6-N7-H25 -31°; C8-C9-O10-C11 72°; C9-O10-C11-N12 1° | 1.51
4: C4-C5-N6-N7 -77°; C5-N6-N7-H25 86°; C8-C9-O10-C11 164°; C9-O10-C11-N12 178° | 2.47
5: C4-C5-N6-N7 -69°; C5-N6-N7-H25 177°; C8-C9-O10-C11 165°; C9-O10-C11-N12 0° | 3.47

## C[C@]12CC[C@]1(NN)C[C@@H](Oc1nnns1)C2

1: C4-C5-N6-N7 -80°; C5-N6-N7-H25 88°; C8-C9-O10-C11 -75°; C9-O10-C11-N12 -2° | 0.00
2: C4-C5-N6-N7 -77°; C5-N6-N7-H25 -89°; C8-C9-O10-C11 -77°; C9-O10-C11-N12 0° | 0.62
3: C4-C5-N6-N7 -79°; C5-N6-N7-H25 153°; C8-C9-O10-C11 -168°; C9-O10-C11-N12 2° | 0.68
4: C4-C5-N6-N7 -79°; C5-N6-N7-H25 151°; C8-C9-O10-C11 -75°; C9-O10-C11-N12 171° | 2.72
5: C4-C5-N6-N7 -79°; C5-N6-N7-H25 -92°; C8-C9-O10-C11 -168°; C9-O10-C11-N12 -176° | 2.86

## C[C@]12CC[C@@]1(NN)C[C@H](Oc1nnns1)C2

1: C4-C5-N6-N7 -167°; C5-N6-N7-H25 -148°; C8-C9-O10-C11 166°; C9-O10-C11-N12 -1° | 0.00
2: C4-C5-N6-N7 70°; C5-N6-N7-H25 158°; C8-C9-O10-C11 166°; C9-O10-C11-N12 -2° | 1.41
3: C4-C5-N6-N7 72°; C5-N6-N7-H25 -157°; C8-C9-O10-C11 168°; C9-O10-C11-N12 -1° | 1.68
4: C4-C5-N6-N7 71°; C5-N6-N7-H25 -158°; C8-C9-O10-C11 78°; C9-O10-C11-N12 1° | 1.75
5: C4-C5-N6-N7 58°; C5-N6-N7-H25 -30°; C8-C9-O10-C11 70°; C9-O10-C11-N12 8° | 1.77

## C[C@]12CC[C@@]1(NN)C[C@@H](Oc1nnns1)C2

1: C4-C5-N6-N7 -179°; C5-N6-N7-H25 146°; C8-C9-O10-C11 -169°; C9-O10-C11-N12 3° | 0.00
2: C4-C5-N6-N7 63°; C5-N6-N7-H25 -32°; C8-C9-O10-C11 -169°; C9-O10-C11-N12 2° | 0.06
3: C4-C5-N6-N7 -178°; C5-N6-N7-H25 -87°; C8-C9-O10-C11 -77°; C9-O10-C11-N12 0° | 0.78
4: C4-C5-N6-N7 74°; C5-N6-N7-H25 31°; C8-C9-O10-C11 -77°; C9-O10-C11-N12 -2° | 0.87
5: C4-C5-N6-N7 -178°; C5-N6-N7-H25 150°; C8-C9-O10-C11 -75°; C9-O10-C11-N12 0° | 1.82